## Geometry, calculated (gas phase, Å, at the energy minimum)

24
C9H10N4S
C 1.6097 1.1698 0.0602
S -2.9090 2.7498 -0.9506
C 0.3263 0.9483 0.5535
H -2.8422 0.3642 -2.8649
H -3.9125 0.2013 -1.4854
H 3.1891 -2.5830 1.8129
N -0.7258 1.8496 0.2351
H 0.9310 -1.8881 2.3100
N -1.8947 0.2989 -0.9817
C 2.4145 -0.8122 1.1875
C -2.9472 -0.1054 -1.8856
H 1.7923 2.0223 -0.5796
C -1.7957 1.5770 -0.5537
H -0.6341 2.8227 0.4719
H -0.8964 -0.3189 1.7740
N 3.4619 -1.6517 1.5494
N -2.8718 -2.7107 -2.1540
C 1.1235 -1.0341 1.6744
C -2.9143 -1.5619 -2.0377
H 3.6418 0.4981 0.0066
H 4.2435 -1.6536 0.9168
H -1.1299 -0.3355 -0.8152
C 2.6461 0.3080 0.3844
C 0.0940 -0.1551 1.3718

Structure: N#CCNC(=S)Nc1ccc(N)cc1

20
C7H10O3
C 3.5477 1.6068 -1.1049
H -0.1356 0.0633 2.2018
H 3.5342 2.0184 -2.1144
H -3.9506 -2.0363 1.2821
H 4.4969 1.0821 -0.9909
C -3.5155 -1.9179 0.2926
C -2.5747 -0.7552 0.2805
H -2.9560 -2.8225 0.0628
O -2.5947 0.1663 -0.4909
H 1.4715 1.6341 0.7127
C 2.4084 0.6676 -0.9110
C 1.4610 0.7986 0.0215
H -1.0494 1.1095 1.0949
H 3.5162 2.4286 -0.3927
H 2.3356 -0.1873 -1.5746
O -1.6694 -0.8605 1.2818
O 0.2489 -1.1570 -0.5766
C -0.6424 0.1079 1.2386
C 0.3592 -0.1838 0.1346
H -4.2913 -1.7627 -0.4480

Structure: C/C=C/C(=O)COC(C)=O

44
C16H24NOPS
H -1.3356 2.4992 1.7348
C 1.9283 -1.0445 -0.0404
C -3.3041 -0.5121 2.8439
H 2.2997 0.3008 -2.4119
H -3.4706 -0.1755 3.8669
C 4.1924 -0.5931 -1.8360
C 3.0453 0.3912 -1.6143
C -2.6393 2.3413 -1.8358
H 4.9233 -2.4436 1.0072
N 0.6457 -0.9537 0.5895
H -3.2810 -1.6010 2.8465
C 4.2484 -2.0814 0.2298
H 5.9390 -1.3043 -0.8147
C 4.9368 -0.9617 -0.5522
C -0.4063 -0.4241 -0.2054
H -2.1179 -1.4781 0.5531
H 0.6979 -0.5081 1.4984
O 2.4164 0.2601 -0.3509
H 5.0567 -0.0779 0.0782
C -2.1506 1.9272 2.1723
C -1.9644 1.4104 -1.0552
P -1.6923 0.1536 2.2693
H 3.8215 -1.5112 -2.2985
H -0.4623 -1.0082 -1.1275
H 3.0901 -1.0311 1.7180
H -4.5578 2.9700 -2.5563
H -5.7939 1.1557 -1.4256
C -4.0245 2.2511 -1.9501
H -3.0613 2.0951 1.5963
H 2.4613 -2.6236 1.2972
H 4.0907 -2.9222 -0.4529
H -2.0946 3.1185 -2.3538
C -4.7222 1.2313 -1.3100
H -2.3071 2.2729 3.1949
H 3.4203 1.4132 -1.6244
H 4.8767 -0.1444 -2.5586
C -2.6620 0.3948 -0.3855
S -0.2270 1.3519 -0.7913
H -4.1331 -0.1659 2.2251
C 2.9197 -1.7225 0.8883
H 1.7990 -1.6092 -0.9722
C -4.0409 0.2999 -0.5276
H -4.5838 -0.4983 -0.0387
C -1.7769 -0.4424 0.4801

Structure: CP(C)[C@H]1c2ccccc2S[C@H]1N[C@@H]1CCCCCO1

44
C16H24NOPS
C -1.4383 0.4713 1.2995
H -1.3597 -2.5983 -2.7642
H 2.7812 -2.9882 -0.8986
H -0.5154 0.3861 -2.9363
O 1.0046 -0.8696 -1.1697
C -1.3481 1.0909 -1.2118
H 1.8623 3.9152 0.1288
C -0.2347 1.1102 0.9837
H 0.9404 3.7377 1.6413
S -2.6043 0.5079 -0.0112
C 0.6239 0.4716 3.1447
C -0.3437 -2.2018 -2.7243
C -0.3255 -1.1492 -1.6194
C -0.5888 -0.1385 3.4539
C 1.8439 -3.0324 -0.3384
C 1.3872 -1.6202 -0.0250
H -2.5624 -0.6459 2.7554
C -1.8143 3.8334 0.9160
H 1.6387 -3.0104 -2.9301
N -0.9772 0.0224 -2.1134
H 1.4324 0.4575 3.8617
H -0.1694 -1.7028 -3.6810
H 2.1979 -1.0621 0.4427
C 0.9343 4.1702 0.6405
H 1.7532 1.5464 1.6652
H 0.3491 -4.1545 -3.2180
H 2.0632 -3.5239 0.6136
H -0.1226 -3.8950 -0.6207
C -1.6288 -0.1499 2.5285
H -1.9202 4.9024 1.1025
H 0.7197 1.6155 -0.8711
H 1.2039 -4.8881 -1.1798
H -1.5679 3.3312 1.8529
H 0.8882 5.2556 0.7287
H 0.5528 -1.6428 0.6868
C 0.8412 -3.8599 -1.1383
C 0.6635 -3.3383 -2.5656
H -1.8365 1.8448 -1.8299
C -0.2343 1.7605 -0.3607
H -0.7218 -0.6212 4.4119
H -0.8988 -1.5005 -0.7556
C 0.8022 1.0925 1.9104
P -0.5058 3.6162 -0.3529
H -2.7652 3.4542 0.5474

Structure: CP(C)[C@H]1c2ccccc2S[C@@H]1N[C@H]1CCCCCO1

32
C16H14Cl2
C -1.0604 -2.1666 2.2803
H 0.7634 2.2323 1.4907
H -3.3484 -1.2616 -0.6959
H 0.1490 1.2405 -2.9059
H 0.0072 -0.9559 -1.5142
H 0.4925 -1.1803 1.1919
C 3.8883 1.4355 0.5045
H 2.0607 0.1946 -2.0422
C 2.8757 1.9542 1.2971
Cl 5.5359 1.5790 1.0178
C -2.4005 -2.5355 2.2787
H -0.4313 -2.4279 3.1183
H -4.2651 -2.5133 1.2293
C -3.2272 -2.2146 1.2139
C -0.1915 1.0574 -0.7541
H -0.8410 1.5524 -0.0289
C 3.6005 0.8020 -0.6980
C -0.5515 -1.4674 1.1953
H -1.8449 -0.2892 -3.0312
C -0.7748 -0.3604 -1.0346
H 4.4035 0.4066 -1.3023
Cl -3.0432 -3.4120 3.6279
C -1.6566 0.2814 -2.1249
C -2.7016 -1.5082 0.1349
C -1.3632 -1.1257 0.1091
H -1.0166 2.4511 -2.3344
C -0.6411 1.4422 -2.1834
C 2.2778 0.6898 -1.1044
C 1.2348 1.2009 -0.3282
H 3.1173 2.4446 2.2284
H -2.6043 0.6225 -1.7084
C 1.5566 1.8315 0.8730

Structure: Clc1ccc([C@H]2CC[C@@H]2c2ccc(Cl)cc2)cc1